Computed conformers (gas phase, atoms numbered as in the SMILES, hydrogens last, ±0.004 eV):

**CC(C)[C@@H](CN)Cc1ccc(N)cc1**

| conformer | shape | relative energy (eV) |
| --- | --- | --- |
| 1 | C1-C2-C4-C5 52°; C2-C4-C5-N6 61°; C4-C5-N6-H25 -73°; C2-C4-C7-C8 178°; C4-C7-C8-C9 -77° | 0.000 |
| 2 | C1-C2-C4-C5 -62°; C2-C4-C5-N6 -55°; C4-C5-N6-H25 -166°; C2-C4-C7-C8 173°; C4-C7-C8-C9 111° | 0.027 |
| 3 | C1-C2-C4-C5 69°; C2-C4-C5-N6 -165°; C4-C5-N6-H25 55°; C2-C4-C7-C8 57°; C4-C7-C8-C9 69° | 0.036 |
| 4 | C1-C2-C4-C5 169°; C2-C4-C5-N6 -150°; C4-C5-N6-H25 59°; C2-C4-C7-C8 174°; C4-C7-C8-C9 102° | 0.047 |
| 5 | C1-C2-C4-C5 -70°; C2-C4-C5-N6 73°; C4-C5-N6-H25 74°; C2-C4-C7-C8 172°; C4-C7-C8-C9 117° | 0.079 |

**CC(C)C[C@@H](Br)CN**

| conformer | shape | relative energy (eV) |
| --- | --- | --- |
| 1 | C1-C2-C4-C5 -178°; C2-C4-C5-Br6 60°; C4-C5-C7-N8 178°; C5-C7-N8-H21 -59° | 0.000 |
| 2 | C1-C2-C4-C5 56°; C2-C4-C5-Br6 59°; C4-C5-C7-N8 173°; C5-C7-N8-H21 66° | 0.002 |
| 3 | C1-C2-C4-C5 179°; C2-C4-C5-Br6 60°; C4-C5-C7-N8 -60°; C5-C7-N8-H21 -58° | 0.018 |
| 4 | C1-C2-C4-C5 -56°; C2-C4-C5-Br6 176°; C4-C5-C7-N8 175°; C5-C7-N8-H21 66° | 0.034 |
| 5 | C1-C2-C4-C5 -93°; C2-C4-C5-Br6 -67°; C4-C5-C7-N8 174°; C5-C7-N8-H21 -58° | 0.115 |

**CC(C)C[C@@H](CN)B(O)O**

| conformer | shape | relative energy (eV) |
| --- | --- | --- |
| 1 | C1-C2-C4-C5 -170°; C2-C4-C5-C6 72°; C4-C5-C6-N7 -175°; C5-C6-N7-H23 -176°; C4-C5-B8-O9 -155°; hydrogen bond O9-H···N7 1.88 Å | 0.000 |
| 2 | C1-C2-C4-C5 94°; C2-C4-C5-C6 -64°; C4-C5-C6-N7 -173°; C5-C6-N7-H23 -175°; C4-C5-B8-O9 -158°; hydrogen bond O9-H···N7 1.89 Å | 0.043 |
| 3 | C1-C2-C4-C5 45°; C2-C4-C5-C6 61°; C4-C5-C6-N7 62°; C5-C6-N7-H23 -69°; C4-C5-B8-O9 83°; hydrogen bond O10-H···N7 1.91 Å | 0.099 |
| 4 | C1-C2-C4-C5 -62°; C2-C4-C5-C6 178°; C4-C5-C6-N7 177°; C5-C6-N7-H23 -78°; C4-C5-B8-O9 95° | 0.203 |

**CC(C)C[C@@H](CN)C1CCC1**

| conformer | shape | relative energy (eV) |
| --- | --- | --- |
| 1 | C1-C2-C4-C5 178°; C2-C4-C5-C6 59°; C4-C5-C6-N7 -173°; C5-C6-N7-H24 -68°; C4-C5-C8-C9 60° | 0.000 |
| 2 | C1-C2-C4-C5 -62°; C2-C4-C5-C6 171°; C4-C5-C6-N7 65°; C5-C6-N7-H24 -168°; C4-C5-C8-C9 76° | 0.022 |
| 3 | C1-C2-C4-C5 -177°; C2-C4-C5-C6 65°; C4-C5-C6-N7 -78°; C5-C6-N7-H24 -67°; C4-C5-C8-C9 169° | 0.028 |
| 4 | C1-C2-C4-C5 59°; C2-C4-C5-C6 56°; C4-C5-C6-N7 58°; C5-C6-N7-H24 -73°; C4-C5-C8-C9 69° | 0.040 |
| 5 | C1-C2-C4-C5 -60°; C2-C4-C5-C6 100°; C4-C5-C6-N7 -165°; C5-C6-N7-H24 -67°; C4-C5-C8-C9 62° | 0.060 |

**CC(C)C[C@@H](CN)OC(F)(F)F**

| conformer | shape | relative energy (eV) |
| --- | --- | --- |
| 1 | C1-C2-C4-C5 172°; C2-C4-C5-C6 175°; C4-C5-C6-N7 178°; C5-C6-N7-H25 -59°; C4-C5-O8-C9 121° | 0.000 |
| 2 | C1-C2-C4-C5 -66°; C2-C4-C5-C6 174°; C4-C5-C6-N7 59°; C5-C6-N7-H25 -62°; C4-C5-O8-C9 133° | 0.001 |
| 3 | C1-C2-C4-C5 59°; C2-C4-C5-C6 58°; C4-C5-C6-N7 55°; C5-C6-N7-H25 -175°; C4-C5-O8-C9 170° | 0.045 |
| 4 | C1-C2-C4-C5 140°; C2-C4-C5-C6 65°; C4-C5-C6-N7 -177°; C5-C6-N7-H25 -65°; C4-C5-O8-C9 101° | 0.095 |
| 5 | C1-C2-C4-C5 59°; C2-C4-C5-C6 61°; C4-C5-C6-N7 -85°; C5-C6-N7-H25 -156°; C4-C5-O8-C9 131° | 0.117 |

**CC(C)C[C@@H](CN)Oc1ccccc1**

| conformer | shape | relative energy (eV) |
| --- | --- | --- |
| 1 | C1-C2-C4-C5 -58°; C2-C4-C5-C6 -179°; C4-C5-C6-N7 59°; C5-C6-N7-H27 178°; C4-C5-O8-C9 160° | 0.000 |
| 2 | C1-C2-C4-C5 -179°; C2-C4-C5-C6 56°; C4-C5-C6-N7 53°; C5-C6-N7-H27 177°; C4-C5-O8-C9 158° | 0.010 |
| 3 | C1-C2-C4-C5 -64°; C2-C4-C5-C6 -48°; C4-C5-C6-N7 -169°; C5-C6-N7-H27 -62°; C4-C5-O8-C9 76° | 0.018 |
| 4 | C1-C2-C4-C5 -69°; C2-C4-C5-C6 157°; C4-C5-C6-N7 57°; C5-C6-N7-H27 56°; C4-C5-O8-C9 151° | 0.058 |
| 5 | C1-C2-C4-C5 95°; C2-C4-C5-C6 -57°; C4-C5-C6-N7 -176°; C5-C6-N7-H27 62°; C4-C5-O8-C9 78° | 0.063 |